Relaxed molecules, calculated positions (Å). Atoms in the order of the SMILES, hydrogens last

## C#C/C=C\[C@H](O)C(=O)O

Double bonds: C3=C4, C7=O8
Triple bond: C1#C2

Angles: C1–C2–C3 179°, C2–C3–C4 124°, C3–C4–C5 124°, C4–C5–O6 110°, C4–C5–C7 110°, O6–C5–C7 109°, C5–C7–O8 123°, C5–C7–O9 113°, O8–C7–O9 124°

atom x y z
C1 -2.972 -0.555 0.590
C2 -2.074 -0.735 -0.197
C3 -1.028 -0.962 -1.139
C4 0.133 -0.295 -1.142
C5 0.491 0.790 -0.169
O6 1.012 1.903 -0.847
C7 1.523 0.289 0.827
O8 2.635 0.746 0.905
O9 1.063 -0.696 1.602
H10 -3.760 -0.394 1.282
H11 -1.205 -1.723 -1.887
H12 0.878 -0.513 -1.896
H13 -0.398 1.071 0.400
H14 1.915 2.023 -0.524
H15 1.784 -0.949 2.193

## CO[C@H]1C(=O)NC(=O)[C@@H]1OC(C)=O

Double bonds: C4=O5, C7=O8, C11=O13

Angles: C1–O2–C3 113°, O2–C3–C4 113°, O2–C3–C9 110°, C4–C3–C9 104°, C3–C4–O5 127°, C3–C4–N6 107°, O5–C4–N6 125°, C4–N6–C7 115°, N6–C7–O8 126°, N6–C7–C9 106°, O8–C7–C9 127°, C3–C9–C7 105°, C3–C9–O10 117°, C7–C9–O10 113°, C9–O10–C11 115°, O10–C11–C12 111°, O10–C11–O13 122°, C12–C11–O13 126°

atom x y z
C1 2.799 1.535 -0.027
O2 1.562 1.386 0.658
C3 0.890 0.201 0.338
C4 1.437 -1.015 1.102
O5 2.585 -1.362 1.188
N6 0.363 -1.648 1.699
C7 -0.859 -1.042 1.476
O8 -1.934 -1.464 1.805
C9 -0.559 0.295 0.799
O10 -1.517 0.642 -0.184
C11 -1.726 -0.299 -1.136
C12 -2.812 0.116 -2.074
O13 -1.092 -1.321 -1.183
H14 3.505 0.758 0.257
H15 2.637 1.502 -1.109
H16 3.186 2.509 0.250
H17 0.948 -0.021 -0.731
H18 0.452 -2.522 2.192
H19 -0.626 1.078 1.553
H20 -3.746 0.195 -1.523
H21 -2.905 -0.619 -2.864
H22 -2.586 1.096 -2.489

## CC(=O)/C=C/c1cccc(N)c1

Double bonds: C2=O3, C4=C5
Aromatic bonds: C6:C7, C6:C12, C7:C8, C8:C9, C9:C10, C10:C12

Angles: C1–C2–O3 121°, C1–C2–C4 119°, O3–C2–C4 120°, C2–C4–C5 124°, C4–C5–C6 127°, C5–C6–C7 118°, C5–C6–C12 122°, C7–C6–C12 119°, C6–C7–C8 120°, C7–C8–C9 120°, C8–C9–C10 120°, C9–C10–N11 120°, C9–C10–C12 119°, N11–C10–C12 121°, C6–C12–C10 121°

atom x y z
C1 0.013 4.022 -0.579
C2 -0.491 3.290 0.641
O3 -0.954 3.897 1.589
C4 -0.423 1.817 0.682
C5 0.061 1.058 -0.314
C6 0.149 -0.404 -0.334
C7 0.727 -1.020 -1.445
C8 0.834 -2.406 -1.495
C9 0.370 -3.185 -0.447
C10 -0.211 -2.582 0.674
N11 -0.733 -3.366 1.702
C12 -0.318 -1.195 0.719
H13 -0.559 3.732 -1.460
H14 -0.094 5.089 -0.411
H15 1.059 3.784 -0.769
H16 -0.808 1.386 1.598
H17 0.434 1.548 -1.205
H18 1.092 -0.415 -2.264
H19 1.282 -2.882 -2.355
H20 0.448 -4.263 -0.492
H21 -0.796 -2.900 2.591
H22 -0.305 -4.272 1.793
H23 -0.778 -0.734 1.583

## C#CCC[C@H](CO)B(O)O

Triple bond: C1#C2

Angles: C1–C2–C3 178°, C2–C3–C4 112°, C3–C4–C5 113°, C4–C5–C6 109°, C4–C5–B8 114°, C6–C5–B8 112°, C5–C6–O7 109°, C5–B8–O9 119°, C5–B8–O10 122°, O9–B8–O10 118°

atom x y z
C1 -1.549 -3.656 -1.588
C2 -1.018 -2.575 -1.522
C3 -0.370 -1.272 -1.399
C4 -0.214 -0.850 0.064
C5 0.536 0.476 0.225
C6 1.081 0.576 1.645
O7 1.892 1.754 1.747
B8 -0.308 1.762 -0.181
O9 -1.403 1.617 -0.984
O10 0.019 3.012 0.240
H11 -2.018 -4.606 -1.655
H12 0.615 -1.321 -1.868
H13 -0.949 -0.524 -1.938
H14 -1.203 -0.788 0.520
H15 0.325 -1.643 0.590
H16 1.415 0.451 -0.433
H17 1.686 -0.304 1.872
H18 0.261 0.624 2.367
H19 2.219 1.825 2.644
H20 -1.810 2.467 -1.165
H21 0.790 2.976 0.821

## C=CO[C@H](S)/C=C/c1ccco1

Double bonds: C1=C2, C6=C7
Aromatic bonds: C8:C9, C8:O12, C9:C10, C10:C11, C11:O12

Angles: C1–C2–O3 128°, C2–O3–C4 117°, O3–C4–S5 113°, O3–C4–C6 107°, S5–C4–C6 111°, C4–C6–C7 123°, C6–C7–C8 125°, C7–C8–C9 132°, C7–C8–O12 118°, C9–C8–O12 110°, C8–C9–C10 107°, C9–C10–C11 106°, C10–C11–O12 111°, C8–O12–C11 107°

atom x y z
C1 -1.113 -3.933 -1.456
C2 0.114 -3.555 -1.099
O3 0.587 -2.295 -0.915
C4 -0.328 -1.231 -1.078
S5 -0.707 -0.896 -2.834
C6 0.262 -0.037 -0.415
C7 -0.398 0.677 0.503
C8 0.119 1.855 1.154
C9 -0.413 2.672 2.108
C10 0.564 3.681 2.370
C11 1.611 3.402 1.556
O12 1.362 2.294 0.809
H13 -1.914 -3.249 -1.689
H14 -1.315 -4.988 -1.536
H15 0.898 -4.272 -0.905
H16 -1.285 -1.490 -0.621
H17 0.402 -0.184 -3.060
H18 1.266 0.237 -0.717
H19 -1.397 0.387 0.802
H20 -1.382 2.560 2.563
H21 0.496 4.498 3.064
H22 2.565 3.869 1.397

## C=CCC(=O)B(O)O

Double bonds: C1=C2, C4=O5

Angles: C1–C2–C3 123°, C2–C3–C4 111°, C3–C4–O5 121°, C3–C4–B6 122°, O5–C4–B6 117°, C4–B6–O7 120°, C4–B6–O8 117°, O7–B6–O8 122°

atom x y z
C1 0.704 2.271 1.103
C2 0.762 1.258 0.240
C3 0.960 -0.170 0.658
C4 -0.294 -0.978 0.411
O5 -0.906 -1.497 1.333
B6 -0.896 -1.198 -1.065
O7 -0.239 -0.714 -2.146
O8 -2.051 -1.887 -1.169
H9 0.553 3.286 0.765
H10 0.814 2.109 2.167
H11 0.644 1.443 -0.820
H12 1.765 -0.614 0.065
H13 1.211 -0.238 1.716
H14 -0.686 -0.922 -2.970
H15 -2.338 -2.150 -0.286